## Conformers (computed, gas phase, atoms numbered as in the SMILES, hydrogens last, from a machine-learned potential, ±0.004 eV)

### CO[C@H]1CS[C@H]2OC[C@@H](C#N)C[C@@H]2C1

conformer: shape | relative energy (eV)
1: C1-O2-C3-C4 166°; O2 on C3 axial; O7 on C6 equatorial; C12 on C13 equatorial; S5 on C6 equatorial; C10 on C9 axial; C14 on C13 equatorial | 0.000
2: C1-O2-C3-C4 66° | 0.045
3: C1-O2-C3-C4 159° | 0.053
4: C1-O2-C3-C4 61° | 0.100
5: C1-O2-C3-C4 165° | 0.132

### CO[C@H]1CSC[C@H](C#N)C[C@H](Oc2nn[nH]n2)C1

1: C1-O2-C3-C4 161°; C10-C11-O12-C13 158°; C11-O12-C13-N14 -5° | 0.000
2: C1-O2-C3-C4 158°; C10-C11-O12-C13 78°; C11-O12-C13-N14 -179° | 0.027
3: C1-O2-C3-C4 169°; C10-C11-O12-C13 79°; C11-O12-C13-N14 0° | 0.038
4: C1-O2-C3-C4 82°; C10-C11-O12-C13 78°; C11-O12-C13-N14 -178° | 0.058

### CO[C@H]1CSC[C@H](C#N)C[C@@H](Oc2nn[nH]n2)C1

1: C1-O2-C3-C4 162°; C10-C11-O12-C13 -157°; C11-O12-C13-N14 4° | 0.000
2: C1-O2-C3-C4 160°; C10-C11-O12-C13 -77°; C11-O12-C13-N14 -7° | 0.032
3: C1-O2-C3-C4 79°; C10-C11-O12-C13 -156°; C11-O12-C13-N14 -176° | 0.056
4: C1-O2-C3-C4 158°; C10-C11-O12-C13 -77°; C11-O12-C13-N14 178° | 0.093
5: C1-O2-C3-C4 153°; C10-C11-O12-C13 -158°; C11-O12-C13-N14 0° | 0.096